Conformers (computed, gas phase, atoms numbered as in the SMILES, hydrogens last, from a machine-learned potential, ±0.4 kJ/mol):

**CC(=O)O[C@@H](O)[C@@H](O)Cc1cccs1**

{"conformer": "1", "shape": "C1-C2-O4-C5 174°; C2-O4-C5-O6 68°; O4-C5-O6-H19 -69°; O4-C5-C7-O8 -69°; C5-C7-O8-H21 -43°; hydrogen bond O6-H···O3 2.14 Å; hydrogen bond O8-H···O6 2.19 Å", "energy_above_the_lowest_kj_per_mol": 0.0}
{"conformer": "2", "shape": "C1-C2-O4-C5 179°; C2-O4-C5-O6 66°; O4-C5-O6-H19 -72°; O4-C5-C7-O8 56°; C5-C7-O8-H21 -62°; hydrogen bond O6-H···O3 2.15 Å", "energy_above_the_lowest_kj_per_mol": 5.7}
{"conformer": "3", "shape": "C1-C2-O4-C5 175°; C2-O4-C5-O6 69°; O4-C5-O6-H19 -67°; O4-C5-C7-O8 -59°; C5-C7-O8-H21 -43°; hydrogen bond O6-H···O3 2.16 Å", "energy_above_the_lowest_kj_per_mol": 9.0}
{"conformer": "4", "shape": "C1-C2-O4-C5 -173°; C2-O4-C5-O6 133°; O4-C5-O6-H19 79°; O4-C5-C7-O8 -70°; C5-C7-O8-H21 178°; hydrogen bond O6-H···O8 2.12 Å", "energy_above_the_lowest_kj_per_mol": 11.2}
{"conformer": "5", "shape": "C1-C2-O4-C5 176°; C2-O4-C5-O6 67°; O4-C5-O6-H19 -72°; O4-C5-C7-O8 64°; C5-C7-O8-H21 -162°; hydrogen bond O6-H···O3 2.15 Å", "energy_above_the_lowest_kj_per_mol": 13.9}

**CC(=O)O[C@@H](O)[C@H](O)Cc1cccs1**

{"conformer": "1", "shape": "C1-C2-O4-C5 174°; C2-O4-C5-O6 70°; O4-C5-O6-H19 -75°; O4-C5-C7-O8 179°; C5-C7-O8-H21 49°; hydrogen bond O6-H···O3 2.22 Å", "energy_above_the_lowest_kj_per_mol": 0.0}
{"conformer": "2", "shape": "C1-C2-O4-C5 175°; C2-O4-C5-O6 71°; O4-C5-O6-H19 -73°; O4-C5-C7-O8 -167°; C5-C7-O8-H21 44°; hydrogen bond O6-H···O3 2.23 Å; hydrogen bond O8-H···O6 2.13 Å", "energy_above_the_lowest_kj_per_mol": 4.9}
{"conformer": "3", "shape": "C1-C2-O4-C5 177°; C2-O4-C5-O6 65°; O4-C5-O6-H19 -68°; O4-C5-C7-O8 -67°; C5-C7-O8-H21 -43°; hydrogen bond O6-H···O3 2.09 Å; hydrogen bond O8-H···O6 2.20 Å", "energy_above_the_lowest_kj_per_mol": 5.2}
{"conformer": "4", "shape": "C1-C2-O4-C5 176°; C2-O4-C5-O6 68°; O4-C5-O6-H19 -71°; O4-C5-C7-O8 67°; C5-C7-O8-H21 -180°; hydrogen bond O6-H···O3 2.15 Å", "energy_above_the_lowest_kj_per_mol": 7.5}

**OB(O)c1ccc(-c2ccc(Cl)cc2)cc1**

{"conformer": "1", "shape": "H17-O1-B2-O3 0°; O1-B2-O3-H18 -179°; O1-B2-C4-C5 1°; C6-C7-C8-C9 -143°", "energy_above_the_lowest_kj_per_mol": 0.0}
{"conformer": "2", "shape": "H17-O1-B2-O3 0°; O1-B2-O3-H18 0°; O1-B2-C4-C5 -1°; C6-C7-C8-C9 -141°", "energy_above_the_lowest_kj_per_mol": 7.8}
{"conformer": "3", "shape": "H17-O1-B2-O3 -180°; O1-B2-O3-H18 -180°; O1-B2-C4-C5 1°; C6-C7-C8-C9 -142°", "energy_above_the_lowest_kj_per_mol": 13.0}

**CS(=O)(=O)c1cccc(C(=O)Nc2nccnc2C(=O)[C@@H](O)F)c1**

{"conformer": "1", "shape": "C1-S2-C5-C6 95°; C8-C9-C10-O11 14°; C9-C10-N12-C13 -177°; C10-N12-C13-N14 15°; N17-C18-C19-O20 174°; hydrogen bond N12-H···O20 1.86 Å; hydrogen bond O22-H···O20 2.10 Å", "energy_above_the_lowest_kj_per_mol": 0.0}
{"conformer": "2", "shape": "C1-S2-C5-C6 88°; C8-C9-C10-O11 -16°; C9-C10-N12-C13 175°; C10-N12-C13-N14 -24°; N17-C18-C19-O20 -169°; hydrogen bond N12-H···O20 1.86 Å; hydrogen bond O22-H···N17 1.94 Å", "energy_above_the_lowest_kj_per_mol": 0.3}
{"conformer": "3", "shape": "C1-S2-C5-C6 -100°; C8-C9-C10-O11 160°; C9-C10-N12-C13 176°; C10-N12-C13-N14 -19°; N17-C18-C19-O20 179°; hydrogen bond N12-H···O20 1.87 Å; hydrogen bond O22-H···O20 2.10 Å", "energy_above_the_lowest_kj_per_mol": 2.5}
{"conformer": "4", "shape": "C1-S2-C5-C6 95°; C8-C9-C10-O11 164°; C9-C10-N12-C13 176°; C10-N12-C13-N14 -16°; N17-C18-C19-O20 179°; hydrogen bond N12-H···O20 1.86 Å; hydrogen bond O22-H···O20 2.10 Å", "energy_above_the_lowest_kj_per_mol": 4.0}
{"conformer": "5", "shape": "C1-S2-C5-C6 99°; C8-C9-C10-O11 168°; C9-C10-N12-C13 178°; C10-N12-C13-N14 -9°; N17-C18-C19-O20 178°; hydrogen bond N12-H···O20 1.86 Å; hydrogen bond O22-H···O20 2.10 Å", "energy_above_the_lowest_kj_per_mol": 4.2}

**C[C@@H](Cl)CCO**

{"conformer": "1", "shape": "C1-C2-C4-C5 174°; C2-C4-C5-O6 -62°; C4-C5-O6-H15 172°", "energy_above_the_lowest_kj_per_mol": 0.0}
{"conformer": "2", "shape": "C1-C2-C4-C5 -177°; C2-C4-C5-O6 -52°; C4-C5-O6-H15 84°", "energy_above_the_lowest_kj_per_mol": 0.9}
{"conformer": "3", "shape": "C1-C2-C4-C5 60°; C2-C4-C5-O6 55°; C4-C5-O6-H15 176°", "energy_above_the_lowest_kj_per_mol": 4.5}
{"conformer": "4", "shape": "C1-C2-C4-C5 176°; C2-C4-C5-O6 -173°; C4-C5-O6-H15 -173°", "energy_above_the_lowest_kj_per_mol": 5.0}
{"conformer": "5", "shape": "C1-C2-C4-C5 175°; C2-C4-C5-O6 -175°; C4-C5-O6-H15 -70°", "energy_above_the_lowest_kj_per_mol": 5.9}

**CC(=O)C[C@@H](N=O)C(C)(C)C**

{"conformer": "1", "shape": "C1-C2-C4-C5 -149°; C2-C4-C5-N6 68°; C4-C5-N6-O7 -7°; C4-C5-C8-C9 -65°", "energy_above_the_lowest_kj_per_mol": 0.0}
{"conformer": "2", "shape": "C1-C2-C4-C5 161°; C2-C4-C5-N6 143°; C4-C5-N6-O7 -8°; C4-C5-C8-C9 50°", "energy_above_the_lowest_kj_per_mol": 3.9}
{"conformer": "3", "shape": "C1-C2-C4-C5 -59°; C2-C4-C5-N6 88°; C4-C5-N6-O7 -122°; C4-C5-C8-C9 71°", "energy_above_the_lowest_kj_per_mol": 10.8}
{"conformer": "4", "shape": "C1-C2-C4-C5 36°; C2-C4-C5-N6 61°; C4-C5-N6-O7 -7°; C4-C5-C8-C9 56°", "energy_above_the_lowest_kj_per_mol": 12.7}